## Computed proton affinities (isolated molecules, 298.15 K, ±0.5 kcal/mol)

### N#Cc1cccc(C(=O)CCl)c1

ion formed: atom; proton affinity (kcal/mol)
N#Cc1cccc(C(=[OH+])CCl)c1: O; 195.0
[NH+]#Cc1cccc(C(=O)CCl)c1: N; 191.6

### N#Cc1cccc(C(=O)CN)c1

N#Cc1cccc(C(=O)C[NH3+])c1: N; 215.7
N#Cc1cccc(C(=[OH+])CN)c1: O; 209.7
[NH+]#Cc1cccc(C(=O)CN)c1: N; 193.2